# Bond strengths (computed, gas phase, 298.15 K, machine-learned potential, ±0.5 kcal/mol)

## C1CC2COC(Nc3nn[nH]n3)C2CCS1

{"bond": "C-N", "radicals_formed": "[NH]C1OCC2CCSCCC21 + [c]1nn[nH]n1", "bond_dissociation_enthalpy_kcal_per_mol": 114.9}
{"bond": "C-H", "radicals_formed": "[CH]1CSCCC2COC(Nc3nn[nH]n3)C12 + hydrogen atom ([H])", "bond_dissociation_enthalpy_kcal_per_mol": 97.1}
{"bond": "C-H", "radicals_formed": "[CH]1CSCCC2C1COC2Nc1nn[nH]n1 + hydrogen atom ([H])", "bond_dissociation_enthalpy_kcal_per_mol": 97.1}
{"bond": "C-H", "radicals_formed": "[CH]1OC(Nc2nn[nH]n2)C2CCSCCC12 + hydrogen atom ([H])", "bond_dissociation_enthalpy_kcal_per_mol": 95.9}
{"bond": "C-H", "radicals_formed": "C1C[C]2COC(Nc3nn[nH]n3)C2CCS1 + hydrogen atom ([H])", "bond_dissociation_enthalpy_kcal_per_mol": 95.2}
{"bond": "C-H", "radicals_formed": "C1CC2CO[C](Nc3nn[nH]n3)C2CCS1 + hydrogen atom ([H])", "bond_dissociation_enthalpy_kcal_per_mol": 95.2}
{"bond": "C-H", "radicals_formed": "C1C[C]2C(CCS1)COC2Nc1nn[nH]n1 + hydrogen atom ([H])", "bond_dissociation_enthalpy_kcal_per_mol": 94.6}
{"bond": "N-H", "radicals_formed": "C1CC2COC(NC3=N[N]N=N3)C2CCS1 + hydrogen atom ([H])", "bond_dissociation_enthalpy_kcal_per_mol": 94.5}
{"bond": "N-H", "radicals_formed": "C1CC2COC([N]c3nn[nH]n3)C2CCS1 + hydrogen atom ([H])", "bond_dissociation_enthalpy_kcal_per_mol": 94.1}
{"bond": "C-H", "radicals_formed": "[CH]1CC2COC(Nc3nn[nH]n3)C2CCS1 + hydrogen atom ([H])", "bond_dissociation_enthalpy_kcal_per_mol": 93.8}
{"bond": "C-H", "radicals_formed": "[CH]1CC2C(CCS1)COC2Nc1nn[nH]n1 + hydrogen atom ([H])", "bond_dissociation_enthalpy_kcal_per_mol": 92.0}
{"bond": "C-N", "radicals_formed": "[CH]1OCC2CCSCCC12 + [NH]c1nn[nH]n1", "bond_dissociation_enthalpy_kcal_per_mol": 80.0}

## C1CC2COC2C1

{"bond": "C-H", "radicals_formed": "C1C[C]2COC2C1 + hydrogen atom ([H])", "bond_dissociation_enthalpy_kcal_per_mol": 105.0}
{"bond": "C-H", "radicals_formed": "C1C[C]2OCC2C1 + hydrogen atom ([H])", "bond_dissociation_enthalpy_kcal_per_mol": 100.3}
{"bond": "C-H", "radicals_formed": "[CH]1CCC2COC12 + hydrogen atom ([H])", "bond_dissociation_enthalpy_kcal_per_mol": 99.8}
{"bond": "C-H", "radicals_formed": "[CH]1CC2COC2C1 + hydrogen atom ([H])", "bond_dissociation_enthalpy_kcal_per_mol": 99.5}
{"bond": "C-H", "radicals_formed": "[CH]1CCC2OCC12 + hydrogen atom ([H])", "bond_dissociation_enthalpy_kcal_per_mol": 98.5}
{"bond": "C-H", "radicals_formed": "[CH]1OC2CCCC12 + hydrogen atom ([H])", "bond_dissociation_enthalpy_kcal_per_mol": 95.2}

## C1CC2COC2CN1

{"bond": "C-H", "radicals_formed": "C1C[C]2COC2CN1 + hydrogen atom ([H])", "bond_dissociation_enthalpy_kcal_per_mol": 98.8}
{"bond": "C-H", "radicals_formed": "[CH]1CNCC2OCC12 + hydrogen atom ([H])", "bond_dissociation_enthalpy_kcal_per_mol": 95.1}
{"bond": "C-H", "radicals_formed": "[CH]1OC2CNCCC12 + hydrogen atom ([H])", "bond_dissociation_enthalpy_kcal_per_mol": 95.0}
{"bond": "N-H", "radicals_formed": "C1CC2COC2C[N]1 + hydrogen atom ([H])", "bond_dissociation_enthalpy_kcal_per_mol": 94.8}
{"bond": "C-H", "radicals_formed": "C1CC2CO[C]2CN1 + hydrogen atom ([H])", "bond_dissociation_enthalpy_kcal_per_mol": 94.1}
{"bond": "C-H", "radicals_formed": "[CH]1CC2COC2CN1 + hydrogen atom ([H])", "bond_dissociation_enthalpy_kcal_per_mol": 89.2}
{"bond": "C-H", "radicals_formed": "[CH]1NCCC2COC12 + hydrogen atom ([H])", "bond_dissociation_enthalpy_kcal_per_mol": 86.6}

## C1CC2COCC2CO1

{"bond": "C-H", "radicals_formed": "[CH]1COCC2COCC12 + hydrogen atom ([H])", "bond_dissociation_enthalpy_kcal_per_mol": 100.1}
{"bond": "C-H", "radicals_formed": "C1CC2COC[C]2CO1 + hydrogen atom ([H])", "bond_dissociation_enthalpy_kcal_per_mol": 98.1}
{"bond": "C-H", "radicals_formed": "C1C[C]2COCC2CO1 + hydrogen atom ([H])", "bond_dissociation_enthalpy_kcal_per_mol": 96.8}
{"bond": "C-H", "radicals_formed": "[CH]1CC2COCC2CO1 + hydrogen atom ([H])", "bond_dissociation_enthalpy_kcal_per_mol": 96.1}
{"bond": "C-H", "radicals_formed": "[CH]1OCCC2COCC12 + hydrogen atom ([H])", "bond_dissociation_enthalpy_kcal_per_mol": 95.6}
{"bond": "C-H", "radicals_formed": "[CH]1OCC2CCOCC12 + hydrogen atom ([H])", "bond_dissociation_enthalpy_kcal_per_mol": 93.8}
{"bond": "C-H", "radicals_formed": "[CH]1OCC2COCCC12 + hydrogen atom ([H])", "bond_dissociation_enthalpy_kcal_per_mol": 93.7}

## C1CC2COCC2S1

{"bond": "C-H", "radicals_formed": "[CH]1CSC2COCC12 + hydrogen atom ([H])", "bond_dissociation_enthalpy_kcal_per_mol": 99.3}
{"bond": "C-H", "radicals_formed": "C1C[C]2COCC2S1 + hydrogen atom ([H])", "bond_dissociation_enthalpy_kcal_per_mol": 99.1}
{"bond": "C-H", "radicals_formed": "C1CC2COC[C]2S1 + hydrogen atom ([H])", "bond_dissociation_enthalpy_kcal_per_mol": 95.6}
{"bond": "C-H", "radicals_formed": "[CH]1OCC2SCCC12 + hydrogen atom ([H])", "bond_dissociation_enthalpy_kcal_per_mol": 94.0}
{"bond": "C-H", "radicals_formed": "[CH]1OCC2CCSC12 + hydrogen atom ([H])", "bond_dissociation_enthalpy_kcal_per_mol": 93.5}
{"bond": "C-H", "radicals_formed": "[CH]1CC2COCC2S1 + hydrogen atom ([H])", "bond_dissociation_enthalpy_kcal_per_mol": 92.6}

## C1CC2COCCC2N1

{"bond": "C-H", "radicals_formed": "[CH]1COCC2CCNC12 + hydrogen atom ([H])", "bond_dissociation_enthalpy_kcal_per_mol": 100.5}
{"bond": "C-H", "radicals_formed": "C1C[C]2COCCC2N1 + hydrogen atom ([H])", "bond_dissociation_enthalpy_kcal_per_mol": 97.9}
{"bond": "C-H", "radicals_formed": "[CH]1CNC2CCOCC12 + hydrogen atom ([H])", "bond_dissociation_enthalpy_kcal_per_mol": 97.6}
{"bond": "C-H", "radicals_formed": "[CH]1CC2NCCC2CO1 + hydrogen atom ([H])", "bond_dissociation_enthalpy_kcal_per_mol": 96.5}
{"bond": "C-H", "radicals_formed": "[CH]1OCCC2NCCC12 + hydrogen atom ([H])", "bond_dissociation_enthalpy_kcal_per_mol": 96.3}
{"bond": "N-H", "radicals_formed": "C1CC2COCCC2[N]1 + hydrogen atom ([H])", "bond_dissociation_enthalpy_kcal_per_mol": 92.1}
{"bond": "C-H", "radicals_formed": "C1CC2COCC[C]2N1 + hydrogen atom ([H])", "bond_dissociation_enthalpy_kcal_per_mol": 91.2}
{"bond": "C-H", "radicals_formed": "[CH]1CC2COCCC2N1 + hydrogen atom ([H])", "bond_dissociation_enthalpy_kcal_per_mol": 90.6}

## C1CC2COCNC2C1

{"bond": "C-H", "radicals_formed": "[CH]1CC2COCNC2C1 + hydrogen atom ([H])", "bond_dissociation_enthalpy_kcal_per_mol": 96.6}
{"bond": "N-H", "radicals_formed": "C1CC2COC[N]C2C1 + hydrogen atom ([H])", "bond_dissociation_enthalpy_kcal_per_mol": 95.7}
{"bond": "C-H", "radicals_formed": "C1C[C]2COCNC2C1 + hydrogen atom ([H])", "bond_dissociation_enthalpy_kcal_per_mol": 95.5}
{"bond": "C-H", "radicals_formed": "[CH]1CCC2COCNC12 + hydrogen atom ([H])", "bond_dissociation_enthalpy_kcal_per_mol": 95.4}
{"bond": "C-H", "radicals_formed": "[CH]1CCC2NCOCC12 + hydrogen atom ([H])", "bond_dissociation_enthalpy_kcal_per_mol": 94.7}
{"bond": "C-H", "radicals_formed": "[CH]1OCNC2CCCC12 + hydrogen atom ([H])", "bond_dissociation_enthalpy_kcal_per_mol": 94.6}
{"bond": "C-H", "radicals_formed": "C1C[C]2NCOCC2C1 + hydrogen atom ([H])", "bond_dissociation_enthalpy_kcal_per_mol": 92.4}
{"bond": "C-H", "radicals_formed": "[CH]1NC2CCCC2CO1 + hydrogen atom ([H])", "bond_dissociation_enthalpy_kcal_per_mol": 91.9}

## C1CC2COCOC2C1

{"bond": "C-H", "radicals_formed": "C1C[C]2COCOC2C1 + hydrogen atom ([H])", "bond_dissociation_enthalpy_kcal_per_mol": 98.2}
{"bond": "C-H", "radicals_formed": "[CH]1CCC2COCOC12 + hydrogen atom ([H])", "bond_dissociation_enthalpy_kcal_per_mol": 98.2}
{"bond": "C-H", "radicals_formed": "[CH]1CCC2OCOCC12 + hydrogen atom ([H])", "bond_dissociation_enthalpy_kcal_per_mol": 97.2}
{"bond": "C-H", "radicals_formed": "C1C[C]2OCOCC2C1 + hydrogen atom ([H])", "bond_dissociation_enthalpy_kcal_per_mol": 96.8}
{"bond": "C-H", "radicals_formed": "[CH]1CC2COCOC2C1 + hydrogen atom ([H])", "bond_dissociation_enthalpy_kcal_per_mol": 96.6}
{"bond": "C-H", "radicals_formed": "[CH]1OCOC2CCCC12 + hydrogen atom ([H])", "bond_dissociation_enthalpy_kcal_per_mol": 96.1}
{"bond": "C-H", "radicals_formed": "[CH]1OCC2CCCC2O1 + hydrogen atom ([H])", "bond_dissociation_enthalpy_kcal_per_mol": 96.0}